**Bond strengths (computed, isolated molecules, 298.15 K, some bonds left out, machine-learned potential, ±0.4 kcal/mol)**

**CC(Cl)=C=O**

bond,radicals formed,bond dissociation enthalpy (kcal/mol)
C-Cl,C[C]=C=O + [Cl],77.6
C-H,[CH2]C(Cl)=C=O + [H],90.5
C-C,[CH3] + O=C=[C]Cl,91.4

**CCOC=O**

bond,radicals formed,bond dissociation enthalpy (kcal/mol)
C-C,[CH3] + [CH2]OC=O,90.5
C-O,[CH2]C + [O]C=O,92.1
C-H,C[CH]OC=O + [H],98.0
C-H,CCO[C]=O + [H],98.9
C-O,CC[O] + [CH]=O,100.2
C-H,[CH2]COC=O + [H],102.9

**OC1CCN(Cl)CC1**

bond,radicals formed,bond dissociation enthalpy (kcal/mol)
Cl-N,OC1CC[N]CC1 + [Cl],59.1
C-H,O[C]1CCN(Cl)CC1 + [H],94.4
C-O,[OH] + ClN1CC[CH]CC1,95.6
C-H,OC1[CH]CN(Cl)CC1 + [H],101.0
O-H,[O]C1CCN(Cl)CC1 + [H],106.3

**NCC(Cl)CS**

bond,radicals formed,bond dissociation enthalpy (kcal/mol)
C-S,[CH2]C(Cl)CN + [SH],75.0
C-C,[CH2]N + SC[CH]Cl,81.9
C-C,NC[CH]Cl + [CH2]S,83.4
C-Cl,NC[CH]CS + [Cl],85.2
C-N,[NH2] + [CH2]C(Cl)CS,87.1
S-H,NCC(Cl)C[S] + [H],87.2
C-H,N[CH]C(Cl)CS + [H],90.4
C-H,NCC(Cl)[CH]S + [H],94.0
C-H,NC[C](Cl)CS + [H],96.5
N-H,[NH]CC(Cl)CS + [H],100.6